Computed positions (Å), relaxed molecules. Atoms in the order of the SMILES, hydrogens last

atom x y z
C1 -0.103 2.328 -1.513
C2 -0.878 1.134 -2.002
O3 -0.794 0.729 -3.145
C4 -1.752 0.464 -1.006
C5 -3.072 -0.098 -1.492
C6 -1.962 -1.028 -1.154
C7 -2.042 -1.859 0.074
C8 -1.137 -1.891 1.064
C9 0.142 -1.173 1.121
C10 0.620 -0.709 2.350
C11 1.812 -0.009 2.449
C12 2.589 0.227 1.312
N13 3.761 0.981 1.393
C14 2.140 -0.263 0.084
C15 0.937 -0.947 -0.008
H16 0.486 2.749 -2.321
H17 0.548 2.022 -0.692
H18 -0.791 3.077 -1.118
H19 -1.720 0.845 0.005
H20 -3.294 0.057 -2.537
H21 -3.904 -0.031 -0.805
H22 -1.456 -1.445 -2.017
H23 -2.933 -2.466 0.185
H24 -1.374 -2.491 1.936
H25 0.036 -0.887 3.245
H26 2.149 0.357 3.411
H27 4.426 0.795 0.662
H28 4.200 0.970 2.299
H29 2.737 -0.106 -0.806
H30 0.625 -1.330 -0.969

SMILES: CC(=O)[C@H]1C[C@@H]1/C=C\c1ccc(N)cc1

atom x y z
C1 -4.066 -0.822 0.669
O2 -3.451 -0.020 -0.315
C3 -2.052 -0.048 -0.196
C4 -1.495 0.829 -1.269
N5 -0.267 1.081 -1.487
O6 0.511 0.370 -0.529
C7 1.847 0.637 -0.641
O8 2.337 1.401 -1.415
C9 2.593 -0.192 0.373
C10 4.060 0.176 0.380
Cl11 4.931 -0.821 1.575
H12 -3.755 -1.866 0.575
H13 -5.138 -0.750 0.517
H14 -3.818 -0.469 1.674
H15 -1.728 0.317 0.786
H16 -1.663 -1.066 -0.307
H17 -2.186 1.313 -1.947
H18 2.148 -0.042 1.356
H19 2.462 -1.246 0.128
H20 4.208 1.215 0.657
H21 4.520 0.002 -0.586

SMILES: COC/C=N\OC(=O)CCCl